## Deprotonation enthalpies of O=S(=O)(Nc1cccc(Br)c1)C1CSc2cnc(CO)cc21, computed (gas phase, 298.15 K, ±0.03 eV)

ion formed	atom	deprotonation enthalpy (eV)
O=S(=O)([N-]c1cccc(Br)c1)C1CSc2cnc(CO)cc21	N	13.941
O=S(=O)(Nc1cccc(Br)c1)[C-]1CSc2cnc(CO)cc21	C	14.485
O=S(=O)(Nc1cccc(Br)c1)C1CSc2cnc(C[O-])cc21	O	15.608